**Proton affinities (calculated, isolated molecules, 298.15 K, ±0.5 kcal/mol)**

**CC(N)(C#N)c1ccc(C#N)cc1**

{"ion_formed": "CC([NH3+])(C#N)c1ccc(C#N)cc1", "atom": "N", "proton_affinity_kcal_per_mol": 200.2}
{"ion_formed": "CC(N)(C#N)c1ccc(C#[NH+])cc1", "atom": "N", "proton_affinity_kcal_per_mol": 193.5}
{"ion_formed": "CC(N)(C#[NH+])c1ccc(C#N)cc1", "atom": "N", "proton_affinity_kcal_per_mol": 187.4}

**CC(N)(C#N)c1ccc(C(F)(F)F)cc1**

{"ion_formed": "CC([NH3+])(C#N)c1ccc(C(F)(F)F)cc1", "atom": "N", "proton_affinity_kcal_per_mol": 202.5}
{"ion_formed": "CC(N)(C#[NH+])c1ccc(C(F)(F)F)cc1", "atom": "N", "proton_affinity_kcal_per_mol": 189.3}

**CC(N)(C#N)c1ccc(F)cc1**

{"ion_formed": "CC([NH3+])(C#N)c1ccc(F)cc1", "atom": "N", "proton_affinity_kcal_per_mol": 205.5}
{"ion_formed": "CC(N)(C#[NH+])c1ccc(F)cc1", "atom": "N", "proton_affinity_kcal_per_mol": 191.6}

**CC(N)(C#N)c1ccc([N+](=O)[O-])cc1**

{"ion_formed": "CC([NH3+])(C#N)c1ccc([N+](=O)[O-])cc1", "atom": "N", "proton_affinity_kcal_per_mol": 199.6}
{"ion_formed": "CC(N)(C#[NH+])c1ccc([N+](=O)[O-])cc1", "atom": "N", "proton_affinity_kcal_per_mol": 187.0}

**CC(N)(C#N)c1cccs1**

{"ion_formed": "CC([NH3+])(C#N)c1cccs1", "atom": "N", "proton_affinity_kcal_per_mol": 207.2}
{"ion_formed": "CC(N)(C#[NH+])c1cccs1", "atom": "N", "proton_affinity_kcal_per_mol": 192.0}

**CC(N)(Cl)C#N**

{"ion_formed": "CC([NH3+])(Cl)C#N", "atom": "N", "proton_affinity_kcal_per_mol": 192.7}
{"ion_formed": "CC(N)(Cl)C#[NH+]", "atom": "N", "proton_affinity_kcal_per_mol": 185.0}

**CC(N)(N)C#N**

{"ion_formed": "CC(N)([NH3+])C#N", "atom": "N", "proton_affinity_kcal_per_mol": 207.0}
{"ion_formed": "CC(N)(N)C#[NH+]", "atom": "N", "proton_affinity_kcal_per_mol": 192.0}

**CCC(C)(N)C#N**

{"ion_formed": "CCC(C)([NH3+])C#N", "atom": "N", "proton_affinity_kcal_per_mol": 206.5}
{"ion_formed": "CCC(C)(N)C#[NH+]", "atom": "N", "proton_affinity_kcal_per_mol": 193.4}